**Tautomers, calculated (gas phase, 298.15 K, ±1.6 kJ/mol)**

tautomer A: tautomer B; ΔH (A to B) (kJ/mol); ΔG (A to B) (kJ/mol); B at equilibrium (%)
O=Cc1nc(O)co1: O=CC1=NC(=O)CO1; -6.3; -7.5; 95
O=[N+]([O-])c1coc(O)n1: O=c1[nH]c([N+](=O)[O-])co1; -37.2; -37.6; >99